**Effects of one substituent (computed, isolated molecules, 298.15 K, machine-learned potential, ±2 kJ/mol)**

**Bond dissociation enthalpy**

{"substituent": "tert-butyl", "molecule": "CCCC(N)CC(C)(C)C", "product": "CCC[CH]CC(C)(C)C + [NH2]", "bond_dissociation_enthalpy_kj_per_mol": 349}
{"substituent": "methylthio", "molecule": "CCCC(N)CSC", "product": "CCC[CH]CSC + [NH2]", "bond_dissociation_enthalpy_kj_per_mol": 357}
{"substituent": "methyl", "molecule": "CCCC(N)CC", "product": "CC[CH]CCC + [NH2]", "bond_dissociation_enthalpy_kj_per_mol": 357}
{"substituent": "aminomethyl", "molecule": "CCCC(N)CCN", "product": "CCC[CH]CCN + [NH2]", "bond_dissociation_enthalpy_kj_per_mol": 358}
{"substituent": "isopropyl", "molecule": "CCCC(N)CC(C)C", "product": "CCC[CH]CC(C)C + [NH2]", "bond_dissociation_enthalpy_kj_per_mol": 358}
{"substituent": "mercapto", "molecule": "CCCC(N)CS", "product": "CCC[CH]CS + [NH2]", "bond_dissociation_enthalpy_kj_per_mol": 359}
{"substituent": "H", "molecule": "CCCC(C)N", "product": "C[CH]CCC + [NH2]", "bond_dissociation_enthalpy_kj_per_mol": 359}
{"substituent": "chloro", "molecule": "CCCC(N)CCl", "product": "CCC[CH]CCl + [NH2]", "bond_dissociation_enthalpy_kj_per_mol": 360}
{"substituent": "formyl", "molecule": "CCCC(N)CC=O", "product": "CCC[CH]CC=O + [NH2]", "bond_dissociation_enthalpy_kj_per_mol": 360}
{"substituent": "benzyl", "molecule": "CCCC(N)CCc1ccccc1", "product": "CCC[CH]CCc1ccccc1 + [NH2]", "bond_dissociation_enthalpy_kj_per_mol": 360}
{"substituent": "nitro", "molecule": "CCCC(N)C[N+](=O)[O-]", "product": "CCC[CH]C[N+](=O)[O-] + [NH2]", "bond_dissociation_enthalpy_kj_per_mol": 361}
{"substituent": "dimethylamino", "molecule": "CCCC(N)CN(C)C", "product": "CCC[CH]CN(C)C + [NH2]", "bond_dissociation_enthalpy_kj_per_mol": 362}
{"substituent": "hydroxymethyl", "molecule": "CCCC(N)CCO", "product": "CCC[CH]CCO + [NH2]", "bond_dissociation_enthalpy_kj_per_mol": 363}
{"substituent": "vinyl", "molecule": "C=CCC(N)CCC", "product": "C=CC[CH]CCC + [NH2]", "bond_dissociation_enthalpy_kj_per_mol": 365}
{"substituent": "fluoro", "molecule": "CCCC(N)CF", "product": "CCC[CH]CF + [NH2]", "bond_dissociation_enthalpy_kj_per_mol": 365}
{"substituent": "carboxy", "molecule": "CCCC(N)CC(=O)O", "product": "CCC[CH]CC(=O)O + [NH2]", "bond_dissociation_enthalpy_kj_per_mol": 365}
{"substituent": "acetyl", "molecule": "CCCC(N)CC(C)=O", "product": "CCC[CH]CC(C)=O + [NH2]", "bond_dissociation_enthalpy_kj_per_mol": 365}
{"substituent": "phenyl", "molecule": "CCCC(N)Cc1ccccc1", "product": "CCC[CH]Cc1ccccc1 + [NH2]", "bond_dissociation_enthalpy_kj_per_mol": 365}
{"substituent": "acetamido", "molecule": "CCCC(N)CNC(C)=O", "product": "CCC[CH]CNC(C)=O + [NH2]", "bond_dissociation_enthalpy_kj_per_mol": 366}
{"substituent": "carbamoyl", "molecule": "CCCC(N)CC(N)=O", "product": "CCC[CH]CC(N)=O + [NH2]", "bond_dissociation_enthalpy_kj_per_mol": 371}

**Deprotonation enthalpy**

{"substituent": "carboxy", "molecule": "CSCN(C)C(=O)CC(=O)O", "product": "CSCN(C)C(=O)[CH-]C(=O)O", "deprotonation_enthalpy_kj_per_mol": 1402}
{"substituent": "nitro", "molecule": "CSCN(C)C(=O)C[N+](=O)[O-]", "product": "CSCN(C)C(=O)[CH-][N+](=O)[O-]", "deprotonation_enthalpy_kj_per_mol": 1404}
{"substituent": "formyl", "molecule": "CSCN(C)C(=O)CC=O", "product": "CSCN(C)C(=O)[CH-]C=O", "deprotonation_enthalpy_kj_per_mol": 1417}
{"substituent": "cyano", "molecule": "CSCN(C)C(=O)CC#N", "product": "CSCN(C)C(=O)[CH-]C#N", "deprotonation_enthalpy_kj_per_mol": 1424}
{"substituent": "acetyl", "molecule": "CSCN(C)C(=O)CC(C)=O", "product": "CSCN(C)C(=O)[CH-]C(C)=O", "deprotonation_enthalpy_kj_per_mol": 1443}
{"substituent": "trifluoromethyl", "molecule": "CSCN(C)C(=O)CC(F)(F)F", "product": "CSCN(C)C(=O)[CH-]C(F)(F)F", "deprotonation_enthalpy_kj_per_mol": 1464}
{"substituent": "mercapto", "molecule": "CSCN(C)C(=O)CS", "product": "CSCN(C)C(=O)[CH-]S", "deprotonation_enthalpy_kj_per_mol": 1497}
{"substituent": "methylthio", "molecule": "CSCC(=O)N(C)CSC", "product": "CS[CH-]C(=O)N(C)CSC", "deprotonation_enthalpy_kj_per_mol": 1498}
{"substituent": "bromo", "molecule": "CSCN(C)C(=O)CBr", "product": "CSCN(C)C(=O)[CH-]Br", "deprotonation_enthalpy_kj_per_mol": 1503}
{"substituent": "chloro", "molecule": "CSCN(C)C(=O)CCl", "product": "CSCN(C)C(=O)[CH-]Cl", "deprotonation_enthalpy_kj_per_mol": 1506}
{"substituent": "hydroxymethyl", "molecule": "CSCN(C)C(=O)CCO", "product": "CSCN(C)C(=O)[CH-]CO", "deprotonation_enthalpy_kj_per_mol": 1512}
{"substituent": "benzyl", "molecule": "CSCN(C)C(=O)CCc1ccccc1", "product": "CSCN(C)C(=O)[CH-]Cc1ccccc1", "deprotonation_enthalpy_kj_per_mol": 1520}
{"substituent": "aminomethyl", "molecule": "CSCN(C)C(=O)CCN", "product": "CSCN(C)C(=O)[CH-]CN", "deprotonation_enthalpy_kj_per_mol": 1532}
{"substituent": "cyclopropyl", "molecule": "CSCN(C)C(=O)CC1CC1", "product": "CSCN(C)C(=O)[CH-]C1CC1", "deprotonation_enthalpy_kj_per_mol": 1532}
{"substituent": "isopropyl", "molecule": "CSCN(C)C(=O)CC(C)C", "product": "CSCN(C)C(=O)[CH-]C(C)C", "deprotonation_enthalpy_kj_per_mol": 1534}
{"substituent": "hydroxy", "molecule": "CSCN(C)C(=O)CO", "product": "CSCN(C)C(=O)[CH-]O", "deprotonation_enthalpy_kj_per_mol": 1534}
{"substituent": "fluoro", "molecule": "CSCN(C)C(=O)CF", "product": "CSCN(C)C(=O)[CH-]F", "deprotonation_enthalpy_kj_per_mol": 1536}
{"substituent": "amino", "molecule": "CSCN(C)C(=O)CN", "product": "CSCN(C)C(=O)[CH-]N", "deprotonation_enthalpy_kj_per_mol": 1538}
{"substituent": "methoxy", "molecule": "COCC(=O)N(C)CSC", "product": "CO[CH-]C(=O)N(C)CSC", "deprotonation_enthalpy_kj_per_mol": 1538}
{"substituent": "methyl", "molecule": "CCC(=O)N(C)CSC", "product": "C[CH-]C(=O)N(C)CSC", "deprotonation_enthalpy_kj_per_mol": 1545}